Calculated deprotonation enthalpies of C#CC=C=CC1CO1 (isolated molecules, 298.15 K, ±1.9 kJ/mol):

| ion formed | atom | deprotonation enthalpy (kJ/mol) |
| --- | --- | --- |
| [C-]#CC=C=CC1CO1 | C | 1545 |